Conformers of Fc1ccc(COC(=S)C[SiH3])cc1 (computed, isolated molecules, atoms numbered as in the SMILES, hydrogens last, from a machine-learned potential, ±0.1 kcal/mol)

| conformer | shape | ΔE (kcal/mol) |
| --- | --- | --- |
| 1 | C4-C5-C6-O7 125°; C5-C6-O7-C8 -80°; C6-O7-C8-S9 -5°; O7-C8-C10-Si11 -86° | 0.00 |
| 2 | C4-C5-C6-O7 -94°; C5-C6-O7-C8 -176°; C6-O7-C8-S9 -1°; O7-C8-C10-Si11 -89° | 0.24 |
| 3 | C4-C5-C6-O7 -91°; C5-C6-O7-C8 -175°; C6-O7-C8-S9 0°; O7-C8-C10-Si11 -88° | 0.28 |
| 4 | C4-C5-C6-O7 78°; C5-C6-O7-C8 -180°; C6-O7-C8-S9 1°; O7-C8-C10-Si11 92° | 0.30 |
| 5 | C4-C5-C6-O7 -64°; C5-C6-O7-C8 -86°; C6-O7-C8-S9 -2°; O7-C8-C10-Si11 85° | 0.51 |